# Reaction energies, calculated (gas phase, 298.15 K, from a machine-learned potential, ±0.8 kcal/mol)

reaction	heat of reaction (kcal/mol)
CCCC(=O)Nc1cccc(C#N)c1 + methane (C) → hydrogen cyanide (C#N) + CCCC(=O)Nc1cccc(C)c1	8.7
CCCC(=O)Nc1cccc(C#N)c1 + chlorine (ClCl) → CC(Cl)CC(=O)Nc1cccc(C#N)c1 + hydrogen chloride (Cl)	-31.2